# Conformers, calculated (gas phase, atoms numbered as in the SMILES, hydrogens last, ±0.1 kcal/mol)

## NCNCNc1nnnc2c(CF)ncnc12

conformer	shape	relative energy (kcal/mol)
1	H18-N1-C2-N3 -82°; N1-C2-N3-C4 -61°; C2-N3-C4-N5 69°; N3-C4-N5-C6 145°; C4-N5-C6-N7 -1°; hydrogen bond N5-H···N1 2.14 Å	0.00
2	H18-N1-C2-N3 67°; N1-C2-N3-C4 -177°; C2-N3-C4-N5 -56°; N3-C4-N5-C6 -67°; C4-N5-C6-N7 -4°	0.63
3	H18-N1-C2-N3 172°; N1-C2-N3-C4 -73°; C2-N3-C4-N5 169°; N3-C4-N5-C6 70°; C4-N5-C6-N7 3°	1.98
4	H18-N1-C2-N3 71°; N1-C2-N3-C4 80°; C2-N3-C4-N5 -75°; N3-C4-N5-C6 -167°; C4-N5-C6-N7 5°; hydrogen bond N5-H···N1 2.16 Å	2.25
5	H18-N1-C2-N3 67°; N1-C2-N3-C4 177°; C2-N3-C4-N5 172°; N3-C4-N5-C6 74°; C4-N5-C6-N7 7°	3.39

## NCNCc1snnc1Cl

conformer	shape	relative energy (kcal/mol)
1	H11-N1-C2-N3 -69°; N1-C2-N3-C4 -62°; C2-N3-C4-C5 -56°; N3-C4-C5-S6 102°	0.00
2	H11-N1-C2-N3 -93°; N1-C2-N3-C4 58°; C2-N3-C4-C5 69°; N3-C4-C5-S6 53°	0.54
3	H11-N1-C2-N3 52°; N1-C2-N3-C4 -175°; C2-N3-C4-C5 82°; N3-C4-C5-S6 25°	0.70
4	H11-N1-C2-N3 48°; N1-C2-N3-C4 -173°; C2-N3-C4-C5 -60°; N3-C4-C5-S6 108°	1.11
5	H11-N1-C2-N3 50°; N1-C2-N3-C4 -179°; C2-N3-C4-C5 -178°; N3-C4-C5-S6 -83°	1.75